# Conformers, computed (isolated molecules, atoms numbered as in the SMILES, hydrogens last, from a machine-learned potential, ±0.1 kcal/mol)

## C=C[C@H](C[C@@H](C=C)c1ccco1)C(=O)O

| conformer | shape | energy above the lowest (kcal/mol) |
| --- | --- | --- |
| 1 | C1-C2-C3-C4 5°; C2-C3-C4-C5 174°; C3-C4-C5-C6 -177°; C4-C5-C6-C7 -112°; C4-C5-C8-C9 124° | 0.00 |
| 2 | C1-C2-C3-C4 108°; C2-C3-C4-C5 174°; C3-C4-C5-C6 -178°; C4-C5-C6-C7 -112°; C4-C5-C8-C9 122° | 0.27 |
| 3 | C1-C2-C3-C4 -121°; C2-C3-C4-C5 66°; C3-C4-C5-C6 64°; C4-C5-C6-C7 -118°; C4-C5-C8-C9 120° | 0.58 |
| 4 | C1-C2-C3-C4 -119°; C2-C3-C4-C5 179°; C3-C4-C5-C6 177°; C4-C5-C6-C7 1°; C4-C5-C8-C9 113° | 0.74 |
| 5 | C1-C2-C3-C4 -120°; C2-C3-C4-C5 -177°; C3-C4-C5-C6 -48°; C4-C5-C6-C7 -108°; C4-C5-C8-C9 -119° | 0.78 |

## CC(C)CSc1cc2nnccc2nn1

| conformer | shape | energy above the lowest (kcal/mol) |
| --- | --- | --- |
| 1 | C1-C2-C4-S5 171°; C2-C4-S5-C6 -77°; C4-S5-C6-C7 176° | 0.00 |
| 2 | C1-C2-C4-S5 -65°; C2-C4-S5-C6 91°; C4-S5-C6-C7 -166° | 0.72 |
| 3 | C1-C2-C4-S5 63°; C2-C4-S5-C6 92°; C4-S5-C6-C7 -165° | 0.85 |
| 4 | C1-C2-C4-S5 -173°; C2-C4-S5-C6 180°; C4-S5-C6-C7 -178° | 1.16 |

## CC(=O)N[C@@H]1CC[C@H]([C@H](C)c2ncc3c(n2)SCC3)CC1

| conformer | shape | energy above the lowest (kcal/mol) |
| --- | --- | --- |
| 1 | C1-C2-N4-C5 179°; C2-N4-C5-C6 -157°; C7-C8-C9-C10 175°; C8-C9-C11-N12 -119°; N4 on C5 axial; C9 on C8 equatorial | 0.00 |
| 2 | C1-C2-N4-C5 -178°; C2-N4-C5-C6 -162°; C7-C8-C9-C10 178°; C8-C9-C11-N12 -121°; N4 on C5 axial; C9 on C8 equatorial | 0.01 |
| 3 | C1-C2-N4-C5 180°; C2-N4-C5-C6 -78°; C7-C8-C9-C10 178°; C8-C9-C11-N12 -121°; N4 on C5 axial; C9 on C8 equatorial | 0.08 |
| 4 | C1-C2-N4-C5 -178°; C2-N4-C5-C6 -160°; C7-C8-C9-C10 53°; C8-C9-C11-N12 75°; N4 on C5 axial; C9 on C8 equatorial | 0.82 |
| 5 | C1-C2-N4-C5 -179°; C2-N4-C5-C6 -158°; C7-C8-C9-C10 -83°; C8-C9-C11-N12 -149°; N4 on C5 axial; C9 on C8 equatorial | 2.48 |

## CC(=O)N[C@@H]1CC[C@@H]([C@H](C)c2ncc3c(n2)SCC3)CC1

| conformer | shape | energy above the lowest (kcal/mol) |
| --- | --- | --- |
| 1 | C1-C2-N4-C5 179°; C2-N4-C5-C6 -80°; C7-C8-C9-C10 -59°; C8-C9-C11-N12 -119°; N4 on C5 equatorial; C9 on C8 equatorial | 0.00 |
| 2 | C1-C2-N4-C5 178°; C2-N4-C5-C6 -79°; C7-C8-C9-C10 -57°; C8-C9-C11-N12 59°; N4 on C5 equatorial; C9 on C8 equatorial | 0.21 |
| 3 | C1-C2-N4-C5 -179°; C2-N4-C5-C6 -158°; C7-C8-C9-C10 60°; C8-C9-C11-N12 -71°; N4 on C5 equatorial; C9 on C8 equatorial | 1.01 |
| 4 | C1-C2-N4-C5 -178°; C2-N4-C5-C6 -157°; C7-C8-C9-C10 48°; C8-C9-C11-N12 9°; N4 on C5 equatorial; C9 on C8 equatorial | 1.99 |
| 5 | C1-C2-N4-C5 -178°; C2-N4-C5-C6 -77°; C7-C8-C9-C10 -63°; C8-C9-C11-N12 65°; N4 on C5 axial; C9 on C8 axial | 2.02 |

## O=C(O)c1cccc2cc(Br)[nH]c12

| conformer | shape | energy above the lowest (kcal/mol) |
| --- | --- | --- |
| 1 | O1-C2-O3-H14 0°; O1-C2-C4-C5 179°; hydrogen bond N12-H···O1 2.19 Å | 0.00 |
| 2 | O1-C2-O3-H14 0°; O1-C2-C4-C5 0° | 1.99 |
| 3 | O1-C2-O3-H14 -179°; O1-C2-C4-C5 -179°; hydrogen bond N12-H···O1 2.12 Å | 5.23 |

## CS(=O)(=O)CNc1cccc(CO)c1

| conformer | shape | energy above the lowest (kcal/mol) |
| --- | --- | --- |
| 1 | C1-S2-C5-N6 71°; S2-C5-N6-C7 -80°; C5-N6-C7-C8 148°; C10-C11-C12-O13 -108°; C11-C12-O13-H26 60° | 0.00 |
| 2 | C1-S2-C5-N6 71°; S2-C5-N6-C7 -81°; C5-N6-C7-C8 -43°; C10-C11-C12-O13 -142°; C11-C12-O13-H26 60° | 0.18 |
| 3 | C1-S2-C5-N6 -70°; S2-C5-N6-C7 81°; C5-N6-C7-C8 -138°; C10-C11-C12-O13 -39°; C11-C12-O13-H26 -57° | 0.32 |
| 4 | C1-S2-C5-N6 74°; S2-C5-N6-C7 -78°; C5-N6-C7-C8 -51°; C10-C11-C12-O13 8°; C11-C12-O13-H26 -178° | 0.95 |
| 5 | C1-S2-C5-N6 69°; S2-C5-N6-C7 -179°; C5-N6-C7-C8 -165°; C10-C11-C12-O13 -160°; C11-C12-O13-H26 -172° | 1.75 |